Calculated bond strengths of Cc1oc(Br)cc1N(C)C (gas phase, 298.15 K, from a machine-learned potential, ±0.5 kcal/mol)

bond,radicals formed,bond dissociation enthalpy (kcal/mol)
C-C,[CH3] + CN(C)c1[c]oc(Br)c1,106.0
C-Br,Cc1o[c]cc1N(C)C + [Br],85.1
C-N,Cc1[c]cc(Br)o1 + C[N]C,98.5
C-N,C[N]c1cc(Br)oc1C + [CH3],64.7
C-H,[CH2]c1oc(Br)cc1N(C)C + [H],84.1
C-H,Cc1oc(Br)[c]c1N(C)C + [H],120.3
C-H,[CH2]N(C)c1cc(Br)oc1C + [H],92.1